# Reaction enthalpies from bond strengths, calculated (isolated molecules, 298.15 K, bond dissociation enthalpies in kcal/mol, ±0.5 kcal/mol)

COCNS(=O)(=O)CF + Cl -> CCl + O=S(=O)(CF)NCO; broken C-O in COCNS(=O)(=O)CF 85.1, Cl-H in Cl 103.0; formed C-Cl in CCl 83.6, O-H in O=S(=O)(CF)NCO 107.5; ΔH 188.1 - 191.1 = -3.0 kcal/mol